Binding of pairs of molecules (computed, isolated molecules, best geometry found, against the relaxed molecules far apart, ±0.4 kJ/mol):

pair,energy gained on contact (kJ/mol)
NC/C=C/CBr with acetonitrile (CC#N),24

20
NC/C=C/CBr and CC#N, energy gained on contact 24 kJ/mol
N -0.0285 1.0312 -2.0605
C -1.1328 0.1295 -1.7252
C -0.7038 -0.8282 -0.6596
C -1.2986 -0.9462 0.5283
C -0.8678 -1.9320 1.5474
Br -0.1826 -1.0248 3.1504
H 0.0331 1.7634 -1.3640
H -0.2083 1.4864 -2.9447
H -1.3837 -0.4359 -2.6245
H -2.0411 0.6478 -1.4017
H 0.1575 -1.4467 -0.8940
H -2.1387 -0.3099 0.7822
H -0.0585 -2.5629 1.1954
H -1.6844 -2.5419 1.9194
C 2.2595 0.7945 0.7318
C 1.2863 1.8736 0.8362
N 0.5030 2.7227 0.8776
H 3.2598 1.1776 0.9150
H 2.0237 0.0242 1.4619
H 2.2058 0.3776 -0.2716